# Bond dissociation enthalpies, calculated (isolated molecules, 298.15 K, ±0.5 kcal/mol)

## CC#CS(C)(=O)=O

{"bond": "C-C", "radicals_formed": "[CH3] + [C]#CS(C)(=O)=O", "bond_dissociation_enthalpy_kcal_per_mol": 128.6}
{"bond": "C-H", "radicals_formed": "[CH2]S(=O)(=O)C#CC + [H]", "bond_dissociation_enthalpy_kcal_per_mol": 104.5}
{"bond": "C-S", "radicals_formed": "[C]#CC + C[S](=O)=O", "bond_dissociation_enthalpy_kcal_per_mol": 96.8}
{"bond": "C-H", "radicals_formed": "[CH2]C#CS(C)(=O)=O + [H]", "bond_dissociation_enthalpy_kcal_per_mol": 91.8}
{"bond": "C-S", "radicals_formed": "CC#C[S](=O)=O + [CH3]", "bond_dissociation_enthalpy_kcal_per_mol": 74.1}

## CCOc1cnc(C)s1

{"bond": "C-H", "radicals_formed": "CCOc1[c]nc(C)s1 + [H]", "bond_dissociation_enthalpy_kcal_per_mol": 114.6}
{"bond": "C-C", "radicals_formed": "CCOc1cn[c]s1 + [CH3]", "bond_dissociation_enthalpy_kcal_per_mol": 103.2}
{"bond": "C-H", "radicals_formed": "[CH2]COc1cnc(C)s1 + [H]", "bond_dissociation_enthalpy_kcal_per_mol": 102.9}
{"bond": "C-O", "radicals_formed": "CC[O] + Cc1nc[c]s1", "bond_dissociation_enthalpy_kcal_per_mol": 102.6}
{"bond": "C-H", "radicals_formed": "C[CH]Oc1cnc(C)s1 + [H]", "bond_dissociation_enthalpy_kcal_per_mol": 97.0}
{"bond": "C-C", "radicals_formed": "[CH3] + [CH2]Oc1cnc(C)s1", "bond_dissociation_enthalpy_kcal_per_mol": 90.0}
{"bond": "C-H", "radicals_formed": "[CH2]c1ncc(OCC)s1 + [H]", "bond_dissociation_enthalpy_kcal_per_mol": 87.8}
{"bond": "C-O", "radicals_formed": "[CH2]C + Cc1ncc([O])s1", "bond_dissociation_enthalpy_kcal_per_mol": 52.4}